Computed enthalpies of isomers of C11H11NO3 (isolated molecules, 298.15 K, ±3 kJ/mol)

isomer	enthalpy above the lowest of these (kJ/mol)
N#Cc1ccc(C[C@@H](O)CC(=O)O)cc1	0
COC(=O)c1cc2cccc(CO)c2[nH]1	11
CC(=O)O[C@@](O)(C#N)Cc1ccccc1	40
CC(=O)Oc1ccc2cc(CN)oc2c1	57
Cc1ccc(COC(=O)OCC#N)cc1	69
Nc1ccc(COC(=O)/C=C/C=O)cc1	98
C=COC/C=C/c1ccc([N+](=O)[O-])cc1	448
C#CC[C@@H](O)Cc1ccc([N+](=O)[O-])cc1	466